**Bonds broken and formed, calculated (isolated molecules, 298.15 K, bond dissociation enthalpies in kcal/mol, ±0.5 kcal/mol)**

NC(CS)C[N+](=O)[O-] + hydrogen bromide (Br) → NC(CS)CBr + O=[NH+][O-]: ΔH 6.4 kcal/mol
  broken: C-N in NC(CS)C[N+](=O)[O-] 61.7, Br-H in hydrogen bromide (Br) 87.2
  formed: C-Br in NC(CS)CBr 72.1, N-H in O=[NH+][O-] 70.4